## Conformers, computed (isolated molecules, atoms numbered as in the SMILES, hydrogens last, ±0.4 kJ/mol)

### C=C[C@H](O/C=C/c1ccco1)[C@@H]1CO1

conformer	shape	relative energy (kJ/mol)
1	C1-C2-C3-O4 3°; C2-C3-O4-C5 79°; C3-O4-C5-C6 -177°; C5-C6-C7-C8 179°; C2-C3-C12-C13 30°	0.00
2	C1-C2-C3-O4 6°; C2-C3-O4-C5 79°; C3-O4-C5-C6 -173°; C5-C6-C7-C8 -179°; C2-C3-C12-C13 -86°	0.22
3	C1-C2-C3-O4 -133°; C2-C3-O4-C5 76°; C3-O4-C5-C6 0°; C5-C6-C7-C8 180°; C2-C3-C12-C13 137°	1.28
4	C1-C2-C3-O4 134°; C2-C3-O4-C5 154°; C3-O4-C5-C6 9°; C5-C6-C7-C8 -177°; C2-C3-C12-C13 -79°	1.98
5	C1-C2-C3-O4 -9°; C2-C3-O4-C5 -70°; C3-O4-C5-C6 -173°; C5-C6-C7-C8 180°; C2-C3-C12-C13 23°	4.34

### C=C[C@H](O/C=C\c1ccco1)[C@H]1CO1

conformer	shape	relative energy (kJ/mol)
1	C1-C2-C3-O4 2°; C2-C3-O4-C5 80°; C3-O4-C5-C6 -172°; C5-C6-C7-C8 0°; C2-C3-C12-C13 -142°	0.00
2	C1-C2-C3-O4 -5°; C2-C3-O4-C5 161°; C3-O4-C5-C6 161°; C5-C6-C7-C8 3°; C2-C3-C12-C13 -141°	1.05
3	C1-C2-C3-O4 -124°; C2-C3-O4-C5 70°; C3-O4-C5-C6 -176°; C5-C6-C7-C8 2°; C2-C3-C12-C13 -35°	1.22
4	C1-C2-C3-O4 -126°; C2-C3-O4-C5 67°; C3-O4-C5-C6 162°; C5-C6-C7-C8 -8°; C2-C3-C12-C13 96°	2.79
5	C1-C2-C3-O4 -117°; C2-C3-O4-C5 -70°; C3-O4-C5-C6 175°; C5-C6-C7-C8 0°; C2-C3-C12-C13 -37°	5.16

### O/N=C/[C@]12CCCCNC[C@H]1CCC2

conformer	shape	relative energy (kJ/mol)
1	H15-O1-N2-C3 180°; N2-C3-C4-C5 126°	0.00
2	H15-O1-N2-C3 180°; N2-C3-C4-C5 -112°	1.84
3	H15-O1-N2-C3 180°; N2-C3-C4-C5 -104°	3.92
4	H15-O1-N2-C3 -180°; N2-C3-C4-C5 -118°	4.71
5	H15-O1-N2-C3 -179°; N2-C3-C4-C5 -121°	4.74

### O/N=C\[C@]12CCCCNC[C@H]1CCC2

conformer	shape	relative energy (kJ/mol)
1	H15-O1-N2-C3 -180°; N2-C3-C4-C5 -60°	0.00
2	H15-O1-N2-C3 -180°; N2-C3-C4-C5 -66°	3.74
3	H15-O1-N2-C3 179°; N2-C3-C4-C5 -168°	4.55
4	H15-O1-N2-C3 -180°; N2-C3-C4-C5 -64°	6.16
5	H15-O1-N2-C3 -180°; N2-C3-C4-C5 -65°	7.48

### O/N=C\[C@]12CCCCNC[C@@H]1CCC2

conformer	shape	relative energy (kJ/mol)
1	H15-O1-N2-C3 178°; N2-C3-C4-C5 -173°	0.00
2	H15-O1-N2-C3 179°; N2-C3-C4-C5 -137°	8.16

### Br[C@H]1N[C@@H]1c1cccs1

conformer	shape	relative energy (kJ/mol)
1	N3-C4-C5-C6 -5°	0.00
2	N3-C4-C5-C6 -128°	6.19
3	N3-C4-C5-C6 -97°	6.42
4	N3-C4-C5-C6 57°	8.02

15
Br[C@H]1N[C@@H]1c1cccs1 conformer 1, 0.00 kJ/mol
Br 0.0854 -3.7479 -1.3421
C -0.3641 -2.1532 -0.3851
N 0.1911 -1.9393 0.9280
C 0.6784 -1.1179 -0.2001
C 0.3315 0.3145 -0.1356
C -0.4522 0.9447 0.7908
C -0.6030 2.3332 0.5231
C 0.0678 2.7259 -0.5988
S 0.8836 1.4135 -1.3375
H -1.4009 -1.8884 -0.5234
H 0.8655 -2.6606 1.1543
H 1.6482 -1.3660 -0.6125
H -0.8861 0.4218 1.6288
H -1.1779 3.0086 1.1373
H 0.1326 3.7113 -1.0273

15
Br[C@H]1N[C@@H]1c1cccs1 conformer 2, 6.19 kJ/mol
Br 3.1806 2.2648 0.1802
C 1.4029 1.6952 -0.2414
N 1.0947 1.2773 -1.5872
C 1.1705 0.2631 -0.5081
C -0.0988 -0.3847 -0.1152
C -0.6241 -0.5032 1.1423
C -1.8400 -1.2392 1.1633
C -2.2073 -1.6653 -0.0810
S -1.0905 -1.1695 -1.2781
H 0.6688 2.3073 0.2581
H 1.9381 1.2505 -2.1490
H 2.0578 -0.3580 -0.4957
H -0.1539 -0.0768 2.0160
H -2.4157 -1.4351 2.0543
H -3.0833 -2.2263 -0.3587

15
Br[C@H]1N[C@@H]1c1cccs1 conformer 3, 6.42 kJ/mol
Br -2.0779 1.1026 3.2259
C -1.5972 0.4105 1.5108
N -2.0831 1.1274 0.3584
C -0.6281 1.1169 0.6579
C 0.2991 0.3375 -0.1865
C 0.7966 -0.9210 0.0210
C 1.6619 -1.3528 -1.0211
C 1.8065 -0.4116 -1.9991
S 0.8954 0.9967 -1.6617
H -1.6197 -0.6681 1.5160
H -2.2927 0.4680 -0.3847
H -0.2818 2.0828 1.0011
H 0.5655 -1.5082 0.8970
H 2.1557 -2.3116 -1.0394
H 2.3998 -0.4691 -2.8955

15
Br[C@H]1N[C@@H]1c1cccs1 conformer 4, 8.02 kJ/mol
Br -0.5536 -0.7240 -3.9957
C -0.6393 -0.8105 -2.0897
N 0.1895 -1.8002 -1.4462
C 0.4937 -0.3636 -1.2598
C 0.2404 0.2726 0.0520
C 0.7497 -0.0913 1.2696
C 0.3162 0.7569 2.3239
C -0.5117 1.7505 1.8846
S -0.7684 1.6577 0.1965
H -1.6480 -0.6478 -1.7413
H -0.2930 -2.1642 -0.6308
H 1.3930 -0.0641 -1.7815
H 1.4122 -0.9341 1.3994
H 0.6036 0.6358 3.3564
H -0.9841 2.5262 2.4627